# Calculated bond dissociation enthalpies (gas phase, 298.15 K, ±2 kJ/mol)

## CS(=O)(=O)CSCC#N

bond: radicals formed; bond dissociation enthalpy (kJ/mol)
C-C: [CH2]SCS(C)(=O)=O + [C]#N; 470
C-H: [CH2]S(=O)(=O)CSCC#N + hydrogen atom ([H]); 438
C-H: CS(=O)(=O)[CH]SCC#N + hydrogen atom ([H]); 394
C-H: CS(=O)(=O)CS[CH]C#N + hydrogen atom ([H]); 371
C-S: [CH2]S(C)(=O)=O + N#CC[S]; 329
C-S: methyl radical ([CH3]) + N#CCSC[S](=O)=O; 305
C-S: CS(=O)(=O)C[S] + [CH2]C#N; 281
C-S: C[S](=O)=O + [CH2]SCC#N; 274

## CS(=O)(=O)CSCCN

C-H: [CH2]S(=O)(=O)CSCCN + hydrogen atom ([H]); 438
N-H: CS(=O)(=O)CSCC[NH] + hydrogen atom ([H]); 422
C-H: CS(=O)(=O)CS[CH]CN + hydrogen atom ([H]); 398
C-H: CS(=O)(=O)[CH]SCCN + hydrogen atom ([H]); 392
C-H: CS(=O)(=O)CSC[CH]N + hydrogen atom ([H]); 368
C-N: [CH2]CSCS(C)(=O)=O + amino radical ([NH2]); 359
C-C: [CH2]SCS(C)(=O)=O + [CH2]N; 329
C-S: CS(=O)(=O)C[S] + [CH2]CN; 329
C-S: [CH2]S(C)(=O)=O + NCC[S]; 325
C-S: methyl radical ([CH3]) + NCCSC[S](=O)=O; 302
C-S: C[S](=O)=O + [CH2]SCCN; 276

## CS(=O)(=O)CSCCO

O-H: CS(=O)(=O)CSCC[O] + hydrogen atom ([H]); 450
C-H: [CH2]S(=O)(=O)CSCCO + hydrogen atom ([H]); 438
C-H: CS(=O)(=O)CS[CH]CO + hydrogen atom ([H]); 398
C-O: [CH2]CSCS(C)(=O)=O + hydroxyl radical ([OH]); 397
C-H: CS(=O)(=O)[CH]SCCO + hydrogen atom ([H]); 394
C-H: CS(=O)(=O)CSC[CH]O + hydrogen atom ([H]); 394
C-C: [CH2]SCS(C)(=O)=O + [CH2]O; 349
C-S: CS(=O)(=O)C[S] + [CH2]CO; 330
C-S: [CH2]S(C)(=O)=O + OCC[S]; 325
C-S: methyl radical ([CH3]) + O=[S](=O)CSCCO; 307
C-S: C[S](=O)=O + [CH2]SCCO; 274